Conformers, calculated (isolated molecules, atoms numbered as in the SMILES, hydrogens last, ±0.4 kJ/mol)

CC/C(CN)=N/O

| conformer | shape | energy above the lowest (kJ/mol) |
| --- | --- | --- |
| 1 | C1-C2-C3-C4 63°; C2-C3-C4-N5 -109°; C3-C4-N5-H15 58°; C3-N6-O7-H17 178° | 0.00 |
| 2 | C1-C2-C3-C4 177°; C2-C3-C4-N5 -107°; C3-C4-N5-H15 59°; C3-N6-O7-H17 178° | 0.75 |
| 3 | C1-C2-C3-C4 -70°; C2-C3-C4-N5 -110°; C3-C4-N5-H15 59°; C3-N6-O7-H17 179° | 1.05 |
| 4 | C1-C2-C3-C4 -65°; C2-C3-C4-N5 106°; C3-C4-N5-H15 -178°; C3-N6-O7-H17 -178° | 1.49 |
| 5 | C1-C2-C3-C4 176°; C2-C3-C4-N5 133°; C3-C4-N5-H15 -64°; C3-N6-O7-H17 23°; hydrogen bond O7-H···N5 1.84 Å | 12.03 |

CC/C(COC(F)(F)F)=N/O

| conformer | shape | energy above the lowest (kJ/mol) |
| --- | --- | --- |
| 1 | C1-C2-C3-C4 -69°; C2-C3-C4-O5 -15°; C3-C4-O5-C6 175°; C4-O5-C6-F7 179°; C3-N10-O11-H19 -179° | 0.00 |
| 2 | C1-C2-C3-C4 -68°; C2-C3-C4-O5 -17°; C3-C4-O5-C6 166°; C4-O5-C6-F7 56°; C3-N10-O11-H19 -179° | 0.18 |
| 3 | C1-C2-C3-C4 -179°; C2-C3-C4-O5 0°; C3-C4-O5-C6 179°; C4-O5-C6-F7 60°; C3-N10-O11-H19 -180° | 0.31 |
| 4 | C1-C2-C3-C4 -65°; C2-C3-C4-O5 -16°; C3-C4-O5-C6 -99°; C4-O5-C6-F7 55°; C3-N10-O11-H19 -178° | 1.38 |

CC/C(COC)=N/O

| conformer | shape | energy above the lowest (kJ/mol) |
| --- | --- | --- |
| 1 | C1-C2-C3-C4 71°; C2-C3-C4-O5 10°; C3-C4-O5-C6 179°; C3-N7-O8-H19 179° | 0.00 |
| 2 | C1-C2-C3-C4 -180°; C2-C3-C4-O5 1°; C3-C4-O5-C6 -180°; C3-N7-O8-H19 179° | 0.60 |
| 3 | C1-C2-C3-C4 -62°; C2-C3-C4-O5 -33°; C3-C4-O5-C6 -76°; C3-N7-O8-H19 -178° | 2.00 |